# Calculated proton affinities of C=C(C)C(O)C(C)O (isolated molecules, 298.15 K, machine-learned potential, ±0.5 kcal/mol)

| ion formed | atom | proton affinity (kcal/mol) |
| --- | --- | --- |
| C=C(C)C([OH2+])C(C)O | O | 199.1 |
| C=C(C)C(O)C(C)[OH2+] | O | 198.0 |